Calculated isomers (isolated molecules, 298.15 K)

C6H7NO2 (±0.19 kcal/mol)

isomer,ΔH relative to the lowest isomer listed (kcal/mol)
CC#C[C@@H]1C[C@H]1[N+](=O)[O-],0.0
CC#C[C@@H]1C[C@@H]1[N+](=O)[O-],2.2

C10H14BrN3O2 (±0.7 kcal/mol)

isomer,ΔH relative to the lowest isomer listed (kcal/mol)
C=C(C(=O)O)c1c(Br)nn(C(C)(C)C)c1N,0.0
COC(=O)[C@@]12CCN[C@@H]1[C@H](Br)N[C@H](C#N)C2,0.5
O=C[C@@H]1CC[C@H](Cc2nonc2Br)CCN1,61.5
NC#Cc1cc(Br)c([C@@H](CCCO)NN)o1,77.9

C7H12Cl2O (±0.2 kcal/mol)

isomer,ΔH relative to the lowest isomer listed (kcal/mol)
CO[C@@]1(Cl)CCC[C@H](Cl)C1,0.0
CO[C@@]1(Cl)CCC[C@@H](Cl)C1,0.0

C8H7BO4 (±0.6 kcal/mol)

isomer,ΔH relative to the lowest isomer listed (kcal/mol)
O=C(B(O)O)C(=O)c1ccccc1,0.0
OB(O)c1ccc(-c2ccco2)o1,9.5

C13H22N8SSi (±0.3 kcal/mol)

isomer,ΔH relative to the lowest isomer listed (kcal/mol)
CN(/C=N/c1nc[nH]n1)[C@@H](c1nccc(S)c1NN)[Si](C)(C)C,0.0
CN(/C=N\c1nc[nH]n1)[C@@H](c1nccc(S)c1NN)[Si](C)(C)C,9.7

C7H14N2O (±0.2 kcal/mol)

isomer,ΔH relative to the lowest isomer listed (kcal/mol)
CCN(C)/C=C\NC(C)=O,0.0
CCN(C)/C=C/NC(C)=O,1.5

C16H17BrO3 (±0.3 kcal/mol)

isomer,ΔH relative to the lowest isomer listed (kcal/mol)
O[C@@H](c1ccc2ccccc2c1)[C@@H]1CCCO[C@]1(O)Br,0.0
O[C@@H](c1ccc2ccccc2c1)[C@H]1CCCO[C@@]1(O)Br,1.2
O[C@@H](c1ccc2ccccc2c1)[C@@H]1CCCO[C@@]1(O)Br,2.6
O[C@@H](c1ccc2ccccc2c1)[C@H]1CCCO[C@]1(O)Br,3.2

C10H10N2S (±0.6 kcal/mol)

isomer,ΔH relative to the lowest isomer listed (kcal/mol)
CSc1ccc2ccc(N)cc2n1,0.0
NCc1ccc2ccc(S)nc2c1,5.9
NCc1ccc2ccc(S)cc2n1,6.7